Conformers of O=C(O)C/N=C\B(O)O (computed, gas phase, atoms numbered as in the SMILES, hydrogens last, from a machine-learned potential, ±0.1 kcal/mol)

conformer	shape	ΔE (kcal/mol)
1	O1-C2-O3-H10 2°; O1-C2-C4-N5 25°; C2-C4-N5-C6 -61°; N5-C6-B7-O8 144°; C6-B7-O8-H14 -9°	0.00
2	O1-C2-O3-H10 180°; O1-C2-C4-N5 180°; C2-C4-N5-C6 -179°; N5-C6-B7-O8 -1°; C6-B7-O8-H14 180°; hydrogen bond O3-H···N5 1.92 Å	0.09
3	O1-C2-O3-H10 180°; O1-C2-C4-N5 -179°; C2-C4-N5-C6 177°; N5-C6-B7-O8 -175°; C6-B7-O8-H14 -180°; hydrogen bond O3-H···N5 1.91 Å	1.91
4	O1-C2-O3-H10 -3°; O1-C2-C4-N5 110°; C2-C4-N5-C6 -167°; N5-C6-B7-O8 171°; C6-B7-O8-H14 179°	5.95